# Conformers of NC(=O)/C(=C\C1CC1)C1CC1, calculated (isolated molecules, atoms numbered as in the SMILES, hydrogens last, ±0.1 kcal/mol)

conformer,shape,energy above the lowest (kcal/mol)
1,H12-N1-C2-O3 -167°; N1-C2-C4-C5 -169°; C4-C5-C6-C7 -145°; C2-C4-C9-C10 -81°,0.00
2,H12-N1-C2-O3 167°; N1-C2-C4-C5 -48°; C4-C5-C6-C7 -156°; C2-C4-C9-C10 -86°,1.86
3,H12-N1-C2-O3 165°; N1-C2-C4-C5 -43°; C4-C5-C6-C7 -155°; C2-C4-C9-C10 157°,2.39
4,H12-N1-C2-O3 -9°; N1-C2-C4-C5 38°; C4-C5-C6-C7 158°; C2-C4-C9-C10 -137°,2.77
5,H12-N1-C2-O3 -166°; N1-C2-C4-C5 -58°; C4-C5-C6-C7 -40°; C2-C4-C9-C10 -85°,3.56